**Calculated conformers of C=C[C@H](F)OC/C=C\[C@H]1CO1 (isolated molecules, atoms numbered as in the SMILES, hydrogens last, ±0.1 kcal/mol)**

conformer	shape	ΔE (kcal/mol)
1	C1-C2-C3-F4 -125°; C2-C3-O5-C6 -173°; C3-O5-C6-C7 71°; O5-C6-C7-C8 20°; C7-C8-C9-C10 161°	0.00
2	C1-C2-C3-F4 131°; C2-C3-O5-C6 -175°; C3-O5-C6-C7 69°; O5-C6-C7-C8 -106°; C7-C8-C9-C10 150°	0.12
3	C1-C2-C3-F4 -116°; C2-C3-O5-C6 -171°; C3-O5-C6-C7 176°; O5-C6-C7-C8 -137°; C7-C8-C9-C10 -89°	1.51
4	C1-C2-C3-F4 132°; C2-C3-O5-C6 -170°; C3-O5-C6-C7 176°; O5-C6-C7-C8 -154°; C7-C8-C9-C10 -87°	1.56
5	C1-C2-C3-F4 -114°; C2-C3-O5-C6 -173°; C3-O5-C6-C7 172°; O5-C6-C7-C8 133°; C7-C8-C9-C10 -60°	1.89